Bonds broken and formed (computed, isolated molecules, 298.15 K, bond dissociation enthalpies in kJ/mol, machine-learned potential, ±2 kJ/mol):

CC(C)C(O)C(=O)OCN + Cl -> CC(Cl)C(O)C(=O)OCN + C; broken C-C in CC(C)C(O)C(=O)OCN 376.2, Cl-H in Cl 431.1; formed C-Cl in CC(Cl)C(O)C(=O)OCN 358.5, C-H in C 438.0; ΔH 807.3 - 796.5 = 10.8 kJ/mol